Computed conformers of c1nnc2c(n1)[C@@H]1NCC[C@@H]1CC2 (gas phase, atoms numbered as in the SMILES, hydrogens last, machine-learned potential, ±0.1 kcal/mol)

| conformer | shape | ΔE (kcal/mol) |
| --- | --- | --- |
| 1 | differs in other angles | 0.00 |
| 2 | differs in other angles | 0.48 |
| 3 | differs in other angles | 0.81 |